Computed geometry (gas phase, Å, at the energy minimum)

**OCc1ncc(-c2ccccc2)cn1, C11H10N2O**

Rotational constants (GHz): 2.611, 0.315, 0.288

24
C11H10N2O
C 0.5562 1.1153 -0.9138
O -0.3248 4.4809 2.2152
H -0.6338 -0.9278 -2.4266
H 0.4412 -4.3497 0.9708
C -0.3824 -1.6751 -1.6859
C 0.1647 2.7557 0.5928
C 0.2047 -3.6036 0.2259
H -0.5861 3.6250 2.5779
H -0.8445 -0.0248 1.9149
N 0.6217 2.4074 -0.6132
C -0.0259 -1.2767 -0.3953
C -0.4429 -3.0232 -2.0167
N -0.3463 1.9328 1.5041
C -0.4087 0.6399 1.1792
H -0.2001 -5.0392 -1.3186
H -0.7261 -3.3171 -3.0173
H 0.9445 0.8239 -1.8827
C 0.2406 4.2130 0.9594
C 0.0388 0.1529 -0.0429
H 1.2928 4.5101 0.9414
C -0.1510 -3.9909 -1.0615
H -0.2707 4.7870 0.1837
H 0.5701 -1.9601 1.5525
C 0.2682 -2.2558 0.5567

**OCc1ncc(C2CC2)cn1, C8H10N2O**

Rotational constants (GHz): 3.352, 0.582, 0.518

21
C8H10N2O
C -0.0973 1.1475 -1.0494
H 3.3330 -0.2215 -2.3942
N 1.1606 -1.1356 -0.3365
H -0.0497 -1.2257 1.3224
C 0.1827 -0.6517 0.4332
N 0.8731 0.6854 -1.8313
C -2.5410 0.1556 1.6874
C 2.5614 -0.9896 -2.3020
H -0.5778 2.0657 -1.3680
H -0.6903 0.4424 2.8787
O 3.1118 -2.1754 -1.7908
H -3.5784 0.4474 1.7374
H -2.3700 -0.9058 1.5838
H -1.8964 1.7976 3.0360
H 2.6286 -2.3631 -0.9761
C -1.5415 0.9580 2.4590
C 1.4601 -0.4447 -1.4329
C -0.5053 0.5152 0.1255
H -2.0232 1.9847 0.5635
C -1.5934 1.0734 0.9555
H 2.1529 -1.1597 -3.3010

**OCc1ncc(Cl)cn1, C5H5ClN2O**

Rotational constants (GHz): 4.889, 0.714, 0.626

14
C5H5ClN2O
N -1.2872 0.3433 -0.1668
C -0.3140 -0.5144 0.1555
C -0.9068 1.5561 -0.5487
H 1.1463 -2.1817 0.7739
C -0.7360 -1.8915 0.5896
O 0.3528 -2.7099 0.9235
H 2.4306 1.1687 -0.2867
H -1.4080 -1.7856 1.4443
H -1.6795 2.2664 -0.8124
Cl 0.9163 3.4862 -1.1065
N 0.9922 -0.2653 0.1266
C 0.4366 1.9115 -0.6104
H -1.3142 -2.3383 -0.2231
C 1.3709 0.9546 -0.2587